## Computed enthalpies of isomers of C6H12O2Si (gas phase, 298.15 K, ±1.7 kJ/mol)

isomer                           relative enthalpy (kJ/mol)
C[Si](C)(C)[C@@H]1COC1=O         0
O=C(O)[C@@H]1CC[C@@H]([SiH3])C1  40
C[Si](C)(C)C(=C=O)CO             40
C[Si](C)(C)C(=O)CC=O             45
C[Si](C)(C)[C@@H]1O[C@H]1C=O     127
C[Si](C)(C)C(=O)[C@@H]1CO1       137
C=C(CO)CO/C=C/[SiH3]             263
C=C([SiH3])CO/C=C/OC             330